# Vibrations (computed, isolated molecules, harmonic)

## NS(=O)(=O)[C@H]1CC[C@@]23CN(C=O)CN[C@@H]2NC[C@H]13, C10H18N4O3S

Frequencies (harmonic, cm-1): 44, 57, 64, 78, 126, 156, 182, 192, 206, 232, 246, 264, 294, 309, 352, 364, 408, 415, 433, 462, 485, 517, 520, 544, 566, 604, 639, 645, 662, 708, 744, 756, 804, 848, 867, 909, 921, 928, 941, 962, 970, 1008, 1016, 1019, 1028, 1060, 1074, 1087, 1094, 1121, 1137, 1162, 1170, 1177, 1185, 1201, 1224, 1245, 1259, 1264, 1278, 1296, 1307, 1308, 1331, 1350, 1359, 1366, 1378, 1398, 1403, 1410, 1423, 1436, 1445, 1470, 1484, 1489, 1497, 1503, 1510, 1538, 1592, 1739, 2977, 2983, 3008, 3035, 3050, 3062, 3076, 3080, 3083, 3100, 3111, 3129, 3133, 3134, 3520, 3538, 3590, 3652
Zero-point energy: 190.9 kcal/mol
Entropy at 298.15 K (vibrations below 60 cm^-1 counted as 60): 532.7 J/(mol K)
Rotational constants (GHz): 0.770, 0.258, 0.219

## C=C(COC)CO/C=C/CO, C8H14O3

Frequencies (harmonic, cm-1): 26, 56, 72, 94, 99, 133, 167, 220, 232, 250, 311, 318, 368, 390, 402, 469, 486, 605, 650, 729, 821, 858, 931, 934, 969, 986, 996, 1005, 1014, 1050, 1073, 1147, 1161, 1187, 1195, 1229, 1241, 1256, 1288, 1299, 1322, 1347, 1382, 1400, 1420, 1430, 1454, 1482, 1497, 1500, 1509, 1518, 1521, 1702, 1718, 2954, 2996, 3016, 3022, 3026, 3053, 3094, 3115, 3145, 3154, 3185, 3192, 3247, 3833
Zero-point energy: 134.3 kcal/mol
Entropy at 298.15 K (vibrations below 60 cm^-1 counted as 60): 473.9 J/(mol K)
Rotational constants (GHz): 1.850, 0.462, 0.432

## C=C(COC)CO/C=C\CO, C8H14O3

Frequencies (harmonic, cm-1): 28, 67, 96, 111, 114, 125, 151, 192, 213, 236, 302, 337, 355, 435, 501, 542, 568, 586, 703, 731, 755, 886, 929, 934, 935, 974, 998, 1008, 1042, 1046, 1062, 1095, 1145, 1152, 1191, 1229, 1240, 1263, 1268, 1271, 1339, 1367, 1390, 1404, 1428, 1444, 1468, 1484, 1500, 1504, 1507, 1517, 1519, 1704, 1715, 2990, 3010, 3014, 3018, 3035, 3067, 3075, 3115, 3147, 3153, 3154, 3211, 3237, 3742
Zero-point energy: 134.5 kcal/mol
Entropy at 298.15 K (vibrations below 60 cm^-1 counted as 60): 465.8 J/(mol K)
Rotational constants (GHz): 1.391, 0.847, 0.566

## C#CC(F)(F)C1(C#C)CCC1, C9H8F2

Frequencies (harmonic, cm-1): 55, 102, 108, 134, 176, 186, 230, 291, 378, 420, 439, 476, 495, 546, 588, 640, 667, 674, 680, 689, 694, 800, 879, 896, 950, 951, 1029, 1062, 1091, 1114, 1185, 1208, 1226, 1250, 1266, 1283, 1287, 1328, 1479, 1489, 1512, 2176, 2191, 3084, 3087, 3094, 3138, 3156, 3163, 3462, 3465
Zero-point energy: 88.6 kcal/mol
Entropy at 298.15 K (vibrations below 60 cm^-1 counted as 60): 424.6 J/(mol K)
Rotational constants (GHz): 1.464, 1.046, 0.876

## C#CCC(=O)OC(=O)CC(=C)C, C9H10O3

Frequencies (harmonic, cm-1): 34, 44, 66, 76, 87, 147, 156, 189, 233, 277, 322, 364, 379, 434, 462, 494, 532, 562, 648, 672, 676, 688, 769, 802, 867, 924, 930, 940, 977, 990, 1010, 1053, 1072, 1131, 1179, 1221, 1258, 1312, 1329, 1380, 1418, 1446, 1452, 1461, 1490, 1504, 1714, 1824, 1852, 2185, 3030, 3046, 3077, 3097, 3098, 3132, 3134, 3147, 3236, 3461
Zero-point energy: 106.5 kcal/mol
Entropy at 298.15 K (vibrations below 60 cm^-1 counted as 60): 476.5 J/(mol K)
Rotational constants (GHz): 1.625, 0.616, 0.499

## C[C@H](Nc1ccccc1C=O)[C@H]1NCC[C@H]2CCCC[C@@H]21, C18H26N2O

Frequencies (harmonic, cm-1): 10, 27, 42, 79, 120, 136, 143, 152, 178, 196, 219, 224, 260, 278, 300, 309, 320, 344, 374, 394, 406, 420, 440, 459, 467, 474, 526, 544, 548, 589, 600, 651, 672, 708, 741, 760, 794, 801, 819, 850, 856, 860, 867, 872, 895, 924, 934, 949, 959, 974, 992, 1001, 1012, 1022, 1023, 1056, 1062, 1072, 1077, 1099, 1105, 1120, 1130, 1144, 1165, 1175, 1178, 1188, 1199, 1201, 1224, 1236, 1258, 1273, 1274, 1290, 1310, 1320, 1324, 1339, 1354, 1357, 1367, 1370, 1372, 1378, 1382, 1386, 1388, 1392, 1403, 1407, 1413, 1427, 1470, 1481, 1489, 1492, 1495, 1496, 1497, 1499, 1507, 1510, 1510, 1571, 1633, 1658, 1706, 2946, 2963, 2982, 2996, 3006, 3010, 3012, 3016, 3020, 3023, 3045, 3058, 3063, 3070, 3075, 3077, 3087, 3099, 3125, 3136, 3168, 3182, 3214, 3233, 3483, 3493
Zero-point energy: 262.1 kcal/mol
Entropy at 298.15 K (vibrations below 60 cm^-1 counted as 60): 576.2 J/(mol K)
Rotational constants (GHz): 0.408, 0.247, 0.199